Binding of pairs of molecules, computed (isolated molecules, best geometry found, against the relaxed molecules far apart, machine-learned potential, ±0.1 kcal/mol)

pair,interaction energy (kcal/mol)
C=NCC=O with CC,-2.4
Cc1ccccc1 with [SiH4],-2.7
ClC[SiH2]C1CC1 with S,-2.7
C=C with CS(C)(=O)=O,-3.3
COCSSC with c1ccoc1,-3.6
CF with NN,-3.8
C=C[C@@H](O)C=O with c1ccoc1,-3.8
C=C=C[N+](=O)[O-] with CF,-3.9
OCN=C=S with COC=O,-4.5
PCC1CCC1 with F,-6.0
C[C@@H](C#N)CN with Oc1ccccc1,-7.6
NCC(N)=O with OC=O,-16.8

18
C=NCC=O and CC, interaction energy -2.4 kcal/mol
C 0.6306 0.5617 2.1506
N 0.4522 1.5089 1.3275
C -0.8421 1.5741 0.6810
C -0.6747 1.7590 -0.8091
O -1.4795 1.3660 -1.6158
H -0.1370 -0.1824 2.3773
H 1.5862 0.4792 2.6552
H -1.3535 2.4718 1.0427
H -1.4854 0.7093 0.8702
H 0.2359 2.3005 -1.1147
C 1.0124 -1.2677 -1.2494
C -0.2465 -1.8679 -0.6399
H 0.8674 -1.0470 -2.3056
H 1.2926 -0.3383 -0.7533
H 1.8571 -1.9496 -1.1622
H -0.1201 -2.0543 0.4268
H -0.4948 -2.8182 -1.1102
H -1.1009 -1.2051 -0.7712

20
Cc1ccccc1 and [SiH4], interaction energy -2.7 kcal/mol
C 0.5806 1.5749 1.6220
C 0.3470 1.0193 0.2459
C 1.4125 0.5679 -0.5330
C 1.2011 0.0710 -1.8139
C -0.0859 0.0152 -2.3377
C -1.1564 0.4596 -1.5711
C -0.9389 0.9560 -0.2899
H 1.4493 1.1130 2.0884
H -0.2817 1.4044 2.2645
H 0.7572 2.6504 1.5814
H 2.4160 0.6013 -0.1283
H 2.0399 -0.2781 -2.3997
H -0.2530 -0.3771 -3.3305
H -2.1620 0.4140 -1.9654
H -1.7782 1.2935 0.3048
Si -0.7072 -2.2927 1.2448
H -0.1445 -2.2437 -0.1147
H -0.7341 -3.6899 1.7192
H -2.0833 -1.7636 1.2450
H 0.1217 -1.4956 2.1682

18
ClC[SiH2]C1CC1 and S, interaction energy -2.7 kcal/mol
Cl -2.1672 -0.7568 -0.9363
C -0.7027 -1.7371 -0.5843
Si 0.6727 -0.6282 0.0580
C 0.2033 0.2268 1.6174
C 0.8899 1.5343 1.9706
C -0.5419 1.5447 1.5514
H -0.4245 -2.2335 -1.5115
H -0.9976 -2.4920 0.1414
H 1.8645 -1.4865 0.2398
H 0.9612 0.4034 -0.9625
H -0.0479 -0.3948 2.4680
H 1.6229 1.9240 1.2788
H 1.1170 1.7051 3.0116
H -1.2905 1.7224 2.3076
H -0.7844 1.9375 0.5750
S -0.0355 -0.8009 -4.2244
H -1.0927 -0.5030 -3.4594
H 0.7532 0.0347 -3.5413